# Computed reaction enthalpies from bond strengths (gas phase, 298.15 K, bond dissociation enthalpies in kJ/mol, ±1.9 kJ/mol)

CC#CC(=O)OC + hydrogen bromide, Br → bromomethane, CBr + methoxycarbonylacetylene, C#CC(=O)OC: ΔH 46.5 kJ/mol
  broken: C-C in CC#CC(=O)OC 534.9, Br-H in hydrogen bromide, Br 364.7
  formed: C-Br in bromomethane, CBr 293.5, C-H in methoxycarbonylacetylene, C#CC(=O)OC 559.6